Bond strengths (computed, gas phase, 298.15 K, from a machine-learned potential, ±0.6 kcal/mol)

CCc1ccc2nc(S)[nH]c2c1:

| bond | radicals formed | bond dissociation enthalpy (kcal/mol) |
| --- | --- | --- |
| C-C | methyl radical, [CH3] + [CH2]c1ccc2nc(S)[nH]c2c1 | 76.9 |
| S-H | CCc1ccc2nc([S])[nH]c2c1 + hydrogen atom, [H] | 77.9 |
| C-H | C[CH]c1ccc2nc(S)[nH]c2c1 + hydrogen atom, [H] | 86.7 |
| C-S | CCc1ccc2n[c][nH]c2c1 + sulfanyl radical, [SH] | 91.7 |
| N-H | CCc1ccc2c(c1)[N]C(S)=N2 + hydrogen atom, [H] | 92.2 |
| C-H | [CH2]Cc1ccc2nc(S)[nH]c2c1 + hydrogen atom, [H] | 101.7 |
| C-C | ethyl radical, [CH2]C + Sc1nc2cc[c]cc2[nH]1 | 102.4 |
| C-H | CCc1[c]cc2nc(S)[nH]c2c1 + hydrogen atom, [H] | 112.9 |
| C-H | CCc1[c]c2[nH]c(S)nc2cc1 + hydrogen atom, [H] | 113.5 |
| C-H | CCc1c[c]c2nc(S)[nH]c2c1 + hydrogen atom, [H] | 114.4 |

CCc1ccc2nc(SC)[nH]c2c1:

| bond | radicals formed | bond dissociation enthalpy (kcal/mol) |
| --- | --- | --- |
| C-S | CCc1ccc2nc([S])[nH]c2c1 + methyl radical, [CH3] | 66.6 |
| C-C | methyl radical, [CH3] + [CH2]c1ccc2nc(SC)[nH]c2c1 | 76.8 |
| C-H | C[CH]c1ccc2nc(SC)[nH]c2c1 + hydrogen atom, [H] | 86.7 |
| C-S | CCc1ccc2n[c][nH]c2c1 + C[S] | 92.1 |
| N-H | CCc1ccc2c(c1)[N]C(SC)=N2 + hydrogen atom, [H] | 92.1 |
| C-H | [CH2]Sc1nc2ccc(CC)cc2[nH]1 + hydrogen atom, [H] | 95.8 |
| C-H | [CH2]Cc1ccc2nc(SC)[nH]c2c1 + hydrogen atom, [H] | 101.6 |
| C-C | ethyl radical, [CH2]C + CSc1nc2cc[c]cc2[nH]1 | 102.3 |
| C-H | CCc1[c]cc2nc(SC)[nH]c2c1 + hydrogen atom, [H] | 112.9 |
| C-H | CCc1[c]c2[nH]c(SC)nc2cc1 + hydrogen atom, [H] | 113.4 |
| C-H | CCc1c[c]c2nc(SC)[nH]c2c1 + hydrogen atom, [H] | 114.3 |